## Computed reaction energies (isolated molecules, 298.15 K, ±3 kJ/mol)

reaction: type; reaction enthalpy (kJ/mol); Gibbs energy of reaction (kJ/mol)
CC(C)n1nnc(C(=O)O)n1 = CC(C)n1ncnn1 + O=C=O (carbon dioxide): loss of carbon dioxide; -39.6; -84.9
CC(C)n1nnc(C(=O)O)n1 + ClCl (chlorine) = CC(C)(Cl)n1nnc(C(=O)O)n1 + Cl (hydrogen chloride): chlorination of a saturated carbon; -110.8; -106.7
CC(C)n1nnc(C(=O)O)n1 + C (methane) = CC (ethane) + CCn1nnc(C(=O)O)n1: exchange of groups with methane; 25.6; 20.7
CC(C)n1nnc(C(=O)O)n1 + ClCl (chlorine) = CC(CCl)n1nnc(C(=O)O)n1 + Cl (hydrogen chloride): chlorination of a saturated carbon; -106.8; -104.9
CC(C)n1nnc(C(=O)O)n1 + CO (methanol) = COC(=O)c1nnn(C(C)C)n1 + O (water): esterification with methanol; -20.1; -15.9
CC(C)n1nnc(C(=O)O)n1 + CN (methylamine) = CNC(=O)c1nnn(C(C)C)n1 + O (water): condensation of the acid with methylamine; -46.5; -45.2
CC(=O)Nc1ccc2nc(S)[nH]c2c1 + O (water) = CC(=O)O (acetic acid) + Nc1ccc2nc(S)[nH]c2c1: hydrolysis of the C(=O)-N bond; 12.5; 6.3
CC(=O)Nc1ccc2nc(S)[nH]c2c1 + O[N+](=O)[O-] (nitric acid) = CC(=O)Nc1cc2[nH]c(S)nc2cc1[N+](=O)[O-] + O (water): nitration of the aromatic ring with nitric acid; -128.2; -119.9
CC(=O)Nc1ccc2nc(S)[nH]c2c1 + ClCl (chlorine) = O=C(CCl)Nc1ccc2nc(S)[nH]c2c1 + Cl (hydrogen chloride): chlorination of a saturated carbon; -113.4; -107.5
CC(=O)Nc1ccc2nc(S)[nH]c2c1 + O[N+](=O)[O-] (nitric acid) = CC(=O)Nc1ccc2nc(S)[nH]c2c1[N+](=O)[O-] + O (water): nitration of the aromatic ring with nitric acid; -134.5; -124.5
CC(=O)Nc1ccc2nc(S)[nH]c2c1 + C (methane) = CC (ethane) + O=CNc1ccc2nc(S)[nH]c2c1: exchange of groups with methane; 35.9; 35.4
CC(=O)Nc1ccc2nc(S)[nH]c2c1 + ClCl (chlorine) = CC(=O)Nc1cc(Cl)c2nc(S)[nH]c2c1 + Cl (hydrogen chloride): chlorination of the aromatic ring; -117.4; -115.0
CC(=O)Nc1ccc2nc(S)[nH]c2c1 + ClCl (chlorine) = CC(=O)Nc1ccc2nc(S)[nH]c2c1Cl + Cl (hydrogen chloride): chlorination of the aromatic ring; -119.5; -116.6
COCCc1cccc(F)c1 + O[N+](=O)[O-] (nitric acid) = COCCc1cccc(F)c1[N+](=O)[O-] + O (water): nitration of the aromatic ring with nitric acid; -98.6; -91.5
COCCc1cccc(F)c1 + ClCl (chlorine) = COCCc1cccc(F)c1Cl + Cl (hydrogen chloride): chlorination of the aromatic ring; -114.4; -110.2
COCCc1cccc(F)c1 + O[N+](=O)[O-] (nitric acid) = COCCc1cc(F)ccc1[N+](=O)[O-] + O (water): nitration of the aromatic ring with nitric acid; -118.8; -110.6
COCCc1cccc(F)c1 + C (methane) = CCOC + Cc1cccc(F)c1: exchange of groups with methane; 10.5; -0.2
COCCc1cccc(F)c1 + ClCl (chlorine) = COCCc1ccc(Cl)c(F)c1 + Cl (hydrogen chloride): chlorination of the aromatic ring; -111.8; -108.2
COCCc1cccc(F)c1 + C (methane) = CCc1cccc(F)c1 + COC (dimethyl ether): exchange of groups with methane; 23.9; 17.4
COCCc1cccc(F)c1 + ClCl (chlorine) = COCC(Cl)c1cccc(F)c1 + Cl (hydrogen chloride): chlorination of a saturated carbon; -119.8; -116.2
COCCc1cccc(F)c1 + ClCl (chlorine) = Fc1cccc(CCOCCl)c1 + Cl (hydrogen chloride): chlorination of a saturated carbon; -135.4; -130.3
CS(=O)(=O)c1c[nH]c(CN)n1 + C (methane) = CN (methylamine) + Cc1nc(S(C)(=O)=O)c[nH]1: exchange of groups with methane; 25.0; 14.2
CS(=O)(=O)c1c[nH]c(CN)n1 + ClCl (chlorine) = CS(=O)(=O)c1c[nH]c(C(N)Cl)n1 + Cl (hydrogen chloride): chlorination of a saturated carbon; -129.1; -125.9
CS(=O)(=O)c1c[nH]c(CN)n1 + ClCl (chlorine) = NCc1nc(S(=O)(=O)CCl)c[nH]1 + Cl (hydrogen chloride): chlorination of a saturated carbon; -99.0; -95.9
CS(=O)(=O)c1c[nH]c(CN)n1 + ClCl (chlorine) = CS(=O)(=O)c1nc(CN)[nH]c1Cl + Cl (hydrogen chloride): chlorination of the aromatic ring; -97.3; -94.6
CS(=O)(=O)c1c[nH]c(CN)n1 + O[N+](=O)[O-] (nitric acid) = CS(=O)(=O)c1nc(CN)[nH]c1[N+](=O)[O-] + O (water): nitration of the aromatic ring with nitric acid; -86.9; -80.1